**Heats of reaction (calculated, gas phase, 298.15 K, ±0.7 kcal/mol)**

reaction,ΔH (kcal/mol),Gibbs energy of reaction (kcal/mol)
CS(=O)(=O)c1cc(C2CC2)cc(C=O)n1 + hydrogen ([H][H]) -> CCCc1cc(C=O)nc(S(C)(=O)=O)c1,-35.1,-27.6
C=CN1CCN(C2CC2)CC1 + hydrogen bromide (Br) -> CC(Br)N1CCN(C2CC2)CC1,-18.0,-7.1